Electron affinities of radicals, computed (isolated molecules, 298.15 K, ±0.6 kcal/mol)

radical: anion, electron affinity (kcal/mol)
- C=CCCC(C)OC(=O)[CH]C(F)(F)F: C=CCCC(C)OC(=O)[CH-]C(F)(F)F, 64.8